# Conformers (calculated, gas phase, atoms numbered as in the SMILES, hydrogens last, machine-learned potential, ±0.4 kJ/mol)

## O/N=C/C1(F)CCSCC1

conformer	shape	ΔE (kJ/mol)
1	H11-O1-N2-C3 179°; N2-C3-C4-F5 133°; C3 on C4 equatorial; F5 on C4 axial	0.0
2	H11-O1-N2-C3 179°; N2-C3-C4-F5 120°; C3 on C4 axial; F5 on C4 equatorial	3.3
3	H11-O1-N2-C3 -180°; N2-C3-C4-F5 0°; C3 on C4 equatorial; F5 on C4 axial	8.5
4	H11-O1-N2-C3 179°; N2-C3-C4-F5 0°; C3 on C4 axial; F5 on C4 equatorial	16.4
5	H11-O1-N2-C3 178°; N2-C3-C4-F5 127°	19.0

## COCCC(=N)OCCCl

conformer	shape	ΔE (kJ/mol)
1	C1-O2-C3-C4 -179°; O2-C3-C4-C5 -66°; C3-C4-C5-N6 24°; C4-C5-O7-C8 -174°; C5-O7-C8-C9 -82°; hydrogen bond N6-H···O2 2.17 Å	0.0
2	C1-O2-C3-C4 179°; O2-C3-C4-C5 67°; C3-C4-C5-N6 -23°; C4-C5-O7-C8 180°; C5-O7-C8-C9 -80°; hydrogen bond N6-H···O2 2.18 Å	0.2
3	C1-O2-C3-C4 -179°; O2-C3-C4-C5 -67°; C3-C4-C5-N6 25°; C4-C5-O7-C8 -175°; C5-O7-C8-C9 179°; hydrogen bond N6-H···O2 2.19 Å	1.6
4	C1-O2-C3-C4 -179°; O2-C3-C4-C5 -67°; C3-C4-C5-N6 23°; C4-C5-O7-C8 -177°; C5-O7-C8-C9 179°; hydrogen bond N6-H···O2 2.19 Å	1.8
5	C1-O2-C3-C4 179°; O2-C3-C4-C5 179°; C3-C4-C5-N6 110°; C4-C5-O7-C8 176°; C5-O7-C8-C9 81°	4.4

## CCCC(=O)N(C)CBr

conformer	shape	ΔE (kJ/mol)
1	C1-C2-C3-C4 179°; C2-C3-C4-O5 1°; C3-C4-N6-C7 -171°; C4-N6-C8-Br9 -83°	0.0
2	C1-C2-C3-C4 -72°; C2-C3-C4-O5 -8°; C3-C4-N6-C7 -171°; C4-N6-C8-Br9 -84°	0.1
3	C1-C2-C3-C4 72°; C2-C3-C4-O5 7°; C3-C4-N6-C7 -171°; C4-N6-C8-Br9 -81°	0.1
4	C1-C2-C3-C4 73°; C2-C3-C4-O5 5°; C3-C4-N6-C7 -14°; C4-N6-C8-Br9 88°	3.1
5	C1-C2-C3-C4 -178°; C2-C3-C4-O5 97°; C3-C4-N6-C7 -174°; C4-N6-C8-Br9 -83°	3.4

## C#C[C@@H]1C[C@H](CO)CC[C@H]1Cc1ccccc1

conformer	shape	ΔE (kJ/mol)
1	C4-C5-C6-O7 63°; C5-C6-O7-H25 -69°; C9-C10-C11-C12 63°; C10-C11-C12-C13 89°; C2 on C3 equatorial; C6 on C5 equatorial; C11 on C10 equatorial	0.0
2	C4-C5-C6-O7 62°; C5-C6-O7-H25 -178°; C9-C10-C11-C12 -61°; C10-C11-C12-C13 106°; C2 on C3 equatorial; C6 on C5 equatorial; C11 on C10 equatorial	0.0
3	C4-C5-C6-O7 176°; C5-C6-O7-H25 -180°; C9-C10-C11-C12 -63°; C10-C11-C12-C13 106°; C2 on C3 equatorial; C6 on C5 equatorial; C11 on C10 equatorial	0.2
4	C4-C5-C6-O7 175°; C5-C6-O7-H25 68°; C9-C10-C11-C12 -64°; C10-C11-C12-C13 105°; C2 on C3 equatorial; C6 on C5 equatorial; C11 on C10 equatorial	0.5
5	C4-C5-C6-O7 -64°; C5-C6-O7-H25 72°; C9-C10-C11-C12 63°; C10-C11-C12-C13 90°; C2 on C3 equatorial; C6 on C5 equatorial; C11 on C10 equatorial	1.1